Electron affinities of radicals, calculated (gas phase, 298.15 K, from a machine-learned potential, ±1.8 kJ/mol)

radical,anion,electron affinity (kJ/mol)
C1[N]C2CSCC12,C1[N-]C2CSCC12,90
C[CH]C(=O)NCF,C[CH-]C(=O)NCF,152
C=NOC(=O)[CH]C,C=NOC(=O)[CH-]C,166
COC(=O)[CH]SC,COC(=O)[CH-]SC,167
O=CCCC(=O)[C]1CC1,O=CCCC(=O)[C-]1CC1,190
O=CC[CH]C(=O)C1CC1,O=CC[CH-]C(=O)C1CC1,216
O=C[CH]CC(=O)C1CC1,O=C[CH-]CC(=O)C1CC1,217
[O]Cc1ccn[nH]1,[O-]Cc1ccn[nH]1,248
CCC(=O)[N]CF,CCC(=O)[N-]CF,292
OCC1=CC=N[N]1,OCc1ccn[n-]1,317